Enthalpies of homolysis of CP(C)C(O)CCCl, computed (isolated molecules, 298.15 K, ±1.9 kJ/mol)

bond: radicals formed | enthalpy of homolysis (kJ/mol)
C-H: CP(C)C(O)C[CH]Cl + hydrogen atom, [H] | 407.5
C-H: CP(C)C(O)[CH]CCl + hydrogen atom, [H] | 404.4
C-H: [CH2]P(C)C(O)CCCl + hydrogen atom, [H] | 403.9
O-H: CP(C)C([O])CCCl + hydrogen atom, [H] | 402.8
C-H: CP(C)[C](O)CCCl + hydrogen atom, [H] | 375.3
C-O: CP(C)[CH]CCCl + hydroxyl radical, [OH] | 373.7
C-C: [CH2]C(O)P(C)C + [CH2]Cl | 368.5
C-Cl: [CH2]CC(O)P(C)C + chlorine atom, [Cl] | 357.6
C-C: CP(C)[CH]O + [CH2]CCl | 344.5
C-P: methyl radical, [CH3] + C[P]C(O)CCCl | 313.0
C-P: C[P]C + O[CH]CCCl | 280.2